# Electron affinities of radicals (calculated, isolated molecules, 298.15 K, machine-learned potential, ±0.5 kcal/mol)

radical: anion; electron affinity (kcal/mol)
- CCSSCCC[O]: CCSSCCC[O-]; 49.7
- [CH2]S(=O)(=O)N1CCC(C=O)CC1: [CH2-]S(=O)(=O)N1CCC(C=O)CC1; 55.7
- CS(=O)(=O)N1CC[C](C=O)CC1: CS(=O)(=O)N1CC[C-](C=O)CC1; 48.8